## Enthalpies of isomers, calculated (isolated molecules, 298.15 K)

### C12H15OP (±0.2 kcal/mol)

isomer: enthalpy above the lowest of these (kcal/mol)
CP(C)c1cccc(/C=C/[C@@H]2CO2)c1: 0.0
CP(C)c1cccc(/C=C\[C@@H]2CO2)c1: 1.0

### C6H11BrN2O3 (±0.5 kcal/mol)

CO[C@@]1(Br)CC[C@@H]1NOC(N)=O: 0.0
C[C@@H]1CCN[C@H]([N+](=O)[O-])[C@]1(O)Br: 15.3

### C10H13NO3 (±0.2 kcal/mol)

CO/C(Cc1ccco1)=N/C[C@@H]1CO1: 0.0
CO/C(Cc1ccco1)=N\C[C@@H]1CO1: 4.7

### C11H17ClFN3O4S (±0.3 kcal/mol)

CCO[C@@](F)(C[C@H](Cl)CCOCO)Oc1cc(S)nnn1: 0.0
CCO[C@@](F)(C[C@@H](Cl)CCOCO)Oc1cc(S)nnn1: 0.6

### C6H10O (±0.17 kcal/mol)

C1C[C@H]2COC[C@@H]12: 0.0
C1C[C@@H]2COC[C@@H]12: 24.1

### C12H13BrF3N3OS (±0.3 kcal/mol)

C=C[C@@H]1CCCC[C@@]1(C(=O)Nc1nsc(Br)n1)C(F)(F)F: 0.0
C=C[C@@H]1CCCC[C@]1(C(=O)Nc1nsc(Br)n1)C(F)(F)F: 1.8

### C14H15N (±0.2 kcal/mol)

N#CC[C@@H]1C[C@H]1/C=C\Cc1ccccc1: 0.0
N#CC[C@@H]1C[C@@H]1/C=C/Cc1ccccc1: 0.2
N#CC[C@@H]1C[C@@H]1/C=C\Cc1ccccc1: 1.8
N#CC[C@@H]1C[C@H]1/C=C/Cc1ccccc1: 2.0

### C10H20N8O2 (±0.3 kcal/mol)

CNc1onc(N[C@@H](C#N)[C@@H](N)O)c1[C@@H](N)CNCN: 0.0
CNc1onc(N[C@@H](C#N)[C@H](N)O)c1[C@@H](N)CNCN: 3.6
CNc1onc(N[C@@H](C#N)[C@@H](N)O)c1[C@H](N)CNCN: 4.9
CNc1onc(N[C@@H](C#N)[C@H](N)O)c1[C@H](N)CNCN: 7.3